Electron affinities of radicals (computed, isolated molecules, 298.15 K, ±2 kJ/mol):

radical,anion,electron affinity (kJ/mol)
[C]#CN1CCC(SC)CC1,[C-]#CN1CCC(SC)CC1,206